## Enthalpies of homolysis of NCc1cccc(C(=O)Nc2nc3ccccc3o2)c1 (computed, isolated molecules, 298.15 K, ±0.7 kcal/mol)

bond,radicals formed,enthalpy of homolysis (kcal/mol)
C-N,[NH2] (amino radical) + [CH2]c1cccc(C(=O)Nc2nc3ccccc3o2)c1,74.9
C-N,NCc1cccc([C]=O)c1 + [NH]c1nc2ccccc2o1,77.2
C-H,N[CH]c1cccc(C(=O)Nc2nc3ccccc3o2)c1 + [H] (hydrogen atom),80.6
N-H,NCc1cccc(C(=O)[N]c2nc3ccccc3o2)c1 + [H] (hydrogen atom),92.9
C-C,[CH2]N + O=C(Nc1nc2ccccc2o1)c1c[c]ccc1,96.3
N-H,[NH]Cc1cccc(C(=O)Nc2nc3ccccc3o2)c1 + [H] (hydrogen atom),100.0
C-C,NCc1c[c]ccc1 + O=[C]Nc1nc2ccccc2o1,101.1
C-H,NCc1cc[c]c(C(=O)Nc2nc3ccccc3o2)c1 + [H] (hydrogen atom),111.1
C-H,NCc1[c]c(C(=O)Nc2nc3ccccc3o2)ccc1 + [H] (hydrogen atom),111.3
C-H,NCc1[c]ccc(C(=O)Nc2nc3ccccc3o2)c1 + [H] (hydrogen atom),112.8
C-H,NCc1c[c]cc(C(=O)Nc2nc3ccccc3o2)c1 + [H] (hydrogen atom),112.9
C-H,NCc1cccc(C(=O)Nc2nc3c[c]ccc3o2)c1 + [H] (hydrogen atom),113.1
C-H,NCc1cccc(C(=O)Nc2nc3cc[c]cc3o2)c1 + [H] (hydrogen atom),113.3
C-H,NCc1cccc(C(=O)Nc2nc3[c]cccc3o2)c1 + [H] (hydrogen atom),114.7
C-H,NCc1cccc(C(=O)Nc2nc3ccc[c]c3o2)c1 + [H] (hydrogen atom),115.2
C-N,[NH]C(=O)c1cccc(CN)c1 + [c]1nc2ccccc2o1,115.4